Tautomers (computed, gas phase, 298.15 K, ±0.4 kcal/mol):

tautomer A: tautomer B | ΔH (A to B) (kcal/mol) | ΔG (A to B) (kcal/mol)
C[Si](C)(C)CC=C=CO: C[Si](C)(C)CC=CC=O | -27.0 | -26.6
Cc1ccc(C=C=CCC=O)cc1: Cc1ccc(C=C=CC=CO)cc1 | 2.4 | 3.1
N#CCC=C=CCC=O: N#CCC=C=CC=CO | 4.4 | 4.5